Geometry and vibrations (computed, gas phase, Å, at the energy minimum)

**CO[C@@H]1OCC[C@@H]1C(=O)CC1(C(C)C)CCCC1, C15H26O3**

Frequencies (harmonic, cm-1): 30, 33, 38, 80, 96, 109, 128, 141, 162, 165, 196, 208, 233, 239, 248, 281, 302, 313, 327, 339, 362, 389, 428, 455, 517, 525, 578, 591, 605, 656, 705, 728, 794, 818, 840, 850, 856, 885, 895, 922, 926, 932, 951, 959, 968, 973, 983, 1006, 1022, 1040, 1058, 1063, 1082, 1097, 1105, 1111, 1143, 1157, 1168, 1171, 1187, 1196, 1211, 1230, 1237, 1241, 1262, 1267, 1269, 1284, 1293, 1321, 1324, 1338, 1350, 1353, 1358, 1360, 1361, 1378, 1386, 1395, 1404, 1409, 1422, 1448, 1477, 1487, 1491, 1494, 1497, 1502, 1503, 1507, 1519, 1521, 1523, 1528, 1528, 1777, 2992, 3009, 3012, 3033, 3036, 3044, 3049, 3052, 3053, 3055, 3056, 3064, 3064, 3084, 3091, 3093, 3100, 3100, 3104, 3109, 3117, 3120, 3125, 3131, 3145, 3150
Zero-point energy: 10.762 eV
Entropy at 298.15 K (vibrations below 60 cm^-1 counted as 60): 578.2 J/(mol K)
Rotational constants (GHz): 0.745, 0.250, 0.236

44
CO[C@@H]1OCC[C@@H]1C(=O)CC1(C(C)C)CCCC1 C15H26O3
H 3.4047 0.5428 -1.7533
H 2.9556 2.1669 -1.1836
C 0.5455 -1.1675 3.6346
H -1.8265 1.3114 -3.2210
H -0.5721 -1.2983 -2.7983
C 0.0199 1.3308 -4.3889
C -1.7800 -0.4119 1.8708
H 0.1769 2.3285 -3.9764
C -0.9870 1.8554 1.9854
C -0.2935 -0.8936 -0.1456
C -1.1310 0.6149 -3.6826
H -1.5321 2.2712 1.1404
C -0.3311 -0.4474 1.3210
C 0.5766 -1.4163 2.1278
O 1.1750 0.5208 -4.1378
C 0.2750 -2.8942 1.8775
H -0.6629 2.6791 2.6213
H -2.4816 -0.3379 1.0413
H 0.8931 -3.5145 2.5267
H 0.5801 1.3944 0.5308
C 2.7830 1.4205 -1.9526
C 0.1883 1.0133 1.4731
H 3.0433 1.8271 -2.9294
C 1.0604 0.0829 -2.8160
H -2.9035 1.2040 2.8322
H -0.0945 1.3995 -5.4664
H -0.4300 -1.4214 4.0516
C -0.8777 0.0447 -1.1797
H 0.7373 -1.1102 -0.4418
H 1.5993 -1.2230 1.7813
C -1.8772 0.8550 2.7232
H -2.0279 -1.3153 2.4300
H 1.2856 -1.7991 4.1262
H -1.4858 0.6707 3.7245
C -0.4320 -0.2321 -2.6113
H 0.7644 -0.1341 3.8957
O -1.6749 0.9169 -0.9208
H -1.6767 -0.0201 -4.3764
O 1.4088 1.0797 -1.8931
H 1.7296 -0.7748 -2.7099
H -0.8423 -1.8342 -0.2715
H -0.7680 -3.1253 2.1009
H 0.4752 -3.1958 0.8510
H 1.0107 1.0365 2.1893

**CO[C@@H]1OCC[C@H]1C(=O)CC1(C(C)C)CCCC1, C15H26O3**

Frequencies (harmonic, cm-1): 29, 36, 57, 74, 85, 98, 116, 130, 134, 148, 200, 210, 219, 231, 245, 277, 297, 319, 324, 348, 374, 383, 387, 446, 506, 518, 564, 580, 609, 676, 718, 759, 789, 833, 839, 850, 882, 891, 902, 920, 930, 938, 941, 948, 967, 974, 978, 995, 1013, 1028, 1048, 1061, 1078, 1089, 1102, 1115, 1126, 1148, 1151, 1168, 1187, 1196, 1209, 1221, 1228, 1236, 1256, 1260, 1265, 1280, 1287, 1314, 1323, 1346, 1349, 1353, 1353, 1358, 1371, 1374, 1392, 1399, 1407, 1410, 1422, 1450, 1476, 1485, 1489, 1491, 1497, 1497, 1499, 1508, 1517, 1520, 1522, 1524, 1530, 1767, 3003, 3012, 3026, 3027, 3032, 3036, 3036, 3046, 3056, 3062, 3062, 3064, 3088, 3092, 3094, 3096, 3097, 3097, 3103, 3108, 3112, 3114, 3120, 3120, 3150, 3153
Zero-point energy: 10.748 eV
Entropy at 298.15 K (vibrations below 60 cm^-1 counted as 60): 586.4 J/(mol K)
Rotational constants (GHz): 0.789, 0.224, 0.218

44
CO[C@@H]1OCC[C@H]1C(=O)CC1(C(C)C)CCCC1 C15H26O3
H -3.4887 -0.2052 1.6461
C 1.3531 -1.0132 0.1925
C 2.8310 -0.5326 0.3021
H 0.5871 -0.5069 -3.1871
C -3.9149 0.8944 -0.1879
H 2.8758 0.3689 0.9181
H -0.1193 0.3969 -1.8636
C 0.4602 0.1081 0.7371
O -2.3016 3.3401 0.3734
H -3.8133 1.5248 1.8892
H 1.6028 -2.6691 -2.8778
C -1.8736 1.1254 1.0523
H 0.6857 1.0594 0.2470
H 0.0187 -1.9367 -1.1885
C -1.0381 -0.0974 0.7005
C 1.2797 -2.2401 1.1432
H -4.0914 -0.0815 -0.6328
H -1.4814 4.4427 -1.1791
O -1.5610 -1.1583 0.4369
H 3.2579 -0.2716 -0.6654
H 1.6247 0.4706 -2.1544
H 0.7111 0.2724 1.7927
H 2.9335 -1.8323 -2.0939
H -2.6997 5.2456 -0.1632
C -2.4293 4.3135 -0.6486
H 4.5022 -1.2996 1.4973
H 3.8712 -2.4338 0.3050
H -4.8310 1.4823 -0.2235
H 2.4293 -1.4843 2.8167
C 0.7522 -0.1870 -2.1582
C -1.9401 2.0842 -0.1344
C 3.5918 -1.6517 1.0136
H 0.3670 -2.2343 1.7356
H 2.8126 -3.1557 2.4210
H 2.1819 -3.2233 -1.3143
H -3.2009 4.0313 -1.3642
H 1.2653 -3.1617 0.5607
O -2.9065 1.5421 -0.9851
C 0.9669 -1.4009 -1.2568
C 1.9828 -2.3355 -1.9124
C 2.5512 -2.1900 1.9905
H -1.4310 1.6336 1.9084
H -1.0224 2.1754 -0.7232
C -3.3517 0.7908 1.2342

**CO[C@@H]1OCC[C@@H]1[C@H](F)CO, C7H13FO3**

Frequencies (harmonic, cm-1): 46, 68, 99, 111, 125, 150, 197, 209, 232, 318, 332, 374, 442, 513, 560, 614, 720, 781, 866, 882, 925, 944, 960, 980, 1002, 1050, 1069, 1103, 1125, 1142, 1158, 1180, 1188, 1218, 1228, 1245, 1252, 1283, 1311, 1342, 1357, 1370, 1386, 1396, 1405, 1426, 1448, 1479, 1498, 1499, 1505, 1522, 1537, 3017, 3035, 3058, 3063, 3068, 3083, 3093, 3095, 3102, 3110, 3131, 3149, 3833
Zero-point energy: 5.580 eV
Entropy at 298.15 K (vibrations below 60 cm^-1 counted as 60): 447.8 J/(mol K)
Rotational constants (GHz): 1.760, 0.767, 0.609

24
CO[C@@H]1OCC[C@@H]1[C@H](F)CO C7H13FO3
C 1.3523 0.1598 -0.7833
H -2.4892 -2.4827 0.3762
C 0.4016 0.3162 0.3749
H 2.7427 1.2171 -2.0008
F 2.3484 -0.7542 -0.4027
O 2.7315 2.0411 -0.0958
H 0.9666 0.6218 1.2558
C -0.7381 1.3048 0.1263
H -0.4357 2.3355 0.2943
H 0.1743 -1.6751 1.3194
O -1.4267 -0.4771 1.5510
H 0.8386 -0.2694 -1.6438
C -1.5971 -2.6966 -0.2120
C -0.3803 -0.9369 0.7369
H -1.0996 1.2071 -0.8972
C 2.0554 1.4367 -1.1801
C -1.8038 0.8418 1.1243
O -0.8502 -1.5169 -0.4496
H 1.3214 2.1584 -1.5351
H -1.8816 -3.0917 -1.1822
H -0.9896 -3.4364 0.3160
H -2.7985 0.8097 0.6820
H -1.8336 1.4711 2.0123
H 3.3912 1.4159 0.2132

**CO[C@@H]1OCC[C@H]1[C@@H](F)CO, C7H13FO3**

Frequencies (harmonic, cm-1): 66, 88, 110, 140, 163, 180, 212, 232, 246, 281, 402, 468, 499, 537, 568, 603, 661, 675, 874, 891, 953, 968, 982, 994, 1015, 1079, 1098, 1106, 1121, 1143, 1146, 1163, 1188, 1210, 1232, 1236, 1258, 1307, 1316, 1343, 1358, 1385, 1403, 1408, 1418, 1432, 1445, 1481, 1498, 1500, 1518, 1523, 1532, 3020, 3025, 3026, 3034, 3063, 3073, 3074, 3104, 3118, 3126, 3135, 3154, 3748
Zero-point energy: 5.601 eV
Entropy at 298.15 K (vibrations below 60 cm^-1 counted as 60): 434.1 J/(mol K)
Rotational constants (GHz): 1.284, 1.026, 0.686

24
CO[C@@H]1OCC[C@H]1[C@@H](F)CO C7H13FO3
C -0.4147 0.6939 1.7073
H 0.2585 2.3631 0.5538
H -0.0449 1.1635 -3.3964
C -0.3956 -0.4173 0.6831
H 1.1117 -3.2899 -0.0029
H -0.8106 -2.3224 1.6797
H -0.8135 2.7947 1.8846
C -0.6470 2.0687 1.0921
C 0.6129 0.7112 -2.6610
H 0.8530 -1.7297 1.8655
C 0.4281 -2.4538 -0.1186
H 1.3877 1.4272 -2.3751
O -1.7807 2.0856 0.2541
F 0.8159 0.7472 2.3646
H 1.3900 0.4973 -0.2524
C 0.0058 -1.8000 1.1849
O -0.1912 0.3718 -1.5402
H -0.4409 -2.7771 -0.6984
H -1.1705 0.4815 2.4647
H -1.5277 1.6373 -0.5617
H -1.3983 -0.4748 0.2545
H 1.0809 -0.1781 -3.0798
C 0.5612 -0.1787 -0.4846
O 1.1296 -1.4211 -0.8175